Bonds broken and formed, computed (gas phase, 298.15 K, bond dissociation enthalpies in kJ/mol, ±3 kJ/mol)

CSCC(=O)OC(=O)Cc1ccncc1 + hydrogen chloride (Cl) → CSCC(=O)Cl + O=C(O)Cc1ccncc1
Broken: C-O in CSCC(=O)OC(=O)Cc1ccncc1 385.2, Cl-H in hydrogen chloride (Cl) 431.1
Formed: C-Cl in CSCC(=O)Cl 348.8, O-H in O=C(O)Cc1ccncc1 458.6
ΔH = 816.3 - 807.4 = 8.9 kJ/mol